# Reaction thermochemistry (computed, isolated molecules, 298.15 K, from a machine-learned potential, ±0.6 kcal/mol)

reaction	reaction enthalpy (kcal/mol)
CN(C)CC(N)CO + C (methane) = CCO (ethanol) + CN(C)CCN	8.5
CN(C)CC(N)CO + ClCl (chlorine) = CN(C)CC(N)C(O)Cl + Cl (hydrogen chloride)	-36.0
CN(C)CC(N)CO = C=C(N)CN(C)C + O (water)	3.4
CN(C)CC(N)CO + ClCl (chlorine) = CN(C)C(Cl)C(N)CO + Cl (hydrogen chloride)	-34.1
CN(C)CC(N)CO = CN(C)CC(N)C=O + [H][H] (hydrogen)	20.4
CN(C)CC(N)CO + C (methane) = CC(N)CO + CN(C)C (trimethylamine)	4.8
FC1CCCC(F)C1 + ClCl (chlorine) = FC1CCCC(F)(Cl)C1 + Cl (hydrogen chloride)	-32.4
FC1CCCC(F)C1 + ClCl (chlorine) = FC1CCCC(F)C1Cl + Cl (hydrogen chloride)	-27.9